Relaxed molecules, computed positions (Å). Atoms in the order of the SMILES, hydrogens last

atom x y z
C1 -0.134 -0.179 -2.372
C2 0.187 0.841 -1.288
C3 1.690 0.941 -1.053
C4 -0.587 0.526 -0.002
C5 -0.356 1.596 1.051
O6 -0.442 2.788 0.926
N7 -0.005 0.957 2.243
C8 0.049 -0.404 2.149
O9 0.276 -1.176 3.058
C10 -0.231 -0.781 0.706
C11 -1.279 -1.887 0.589
O12 -2.113 -1.890 -0.271
O13 -1.162 -2.874 1.478
H14 -1.205 -0.246 -2.552
H15 0.362 0.092 -3.304
H16 0.213 -1.175 -2.089
H17 -0.169 1.822 -1.609
H18 1.934 1.674 -0.284
H19 2.189 1.247 -1.971
H20 2.118 -0.021 -0.764
H21 -1.655 0.521 -0.234
H22 0.156 1.455 3.104
H23 0.696 -1.212 0.318
H24 -0.531 -2.614 2.173

SMILES: CC(C)[C@@H]1C(=O)NC(=O)[C@H]1C(=O)O

---

atom x y z
N1 -3.813 -2.107 -4.127
C2 -2.983 -2.033 -3.322
C3 -1.955 -1.940 -2.328
C4 -0.966 -2.924 -2.251
C5 0.025 -2.822 -1.288
C6 0.063 -1.744 -0.396
C7 1.138 -1.687 0.604
C8 1.744 -0.587 1.077
C9 1.502 0.803 0.660
C10 2.504 1.869 1.033
C11 1.166 1.844 1.702
C12 0.132 2.877 1.362
N13 -1.212 2.300 1.453
C14 -0.950 -0.778 -0.468
C15 -1.947 -0.874 -1.427
H16 -0.982 -3.755 -2.941
H17 0.789 -3.585 -1.229
H18 1.487 -2.647 0.967
H19 2.511 -0.727 1.832
H20 0.998 0.936 -0.287
H21 2.690 2.649 0.309
H22 3.366 1.560 1.606
H23 1.151 1.490 2.727
H24 0.286 3.203 0.332
H25 0.271 3.756 2.003
H26 -1.910 2.998 1.231
H27 -1.396 2.010 2.406
H28 -0.980 0.041 0.237
H29 -2.727 -0.127 -1.477

SMILES: N#Cc1ccc(/C=C\[C@@H]2C[C@H]2CN)cc1